# Calculated enthalpies of homolysis (isolated molecules, 298.15 K, some bonds left out, ±0.5 kcal/mol)

## CC#CCC(=O)N(C)CCCO

bond: radicals formed | enthalpy of homolysis (kcal/mol)
C-C: [CH3] (methyl radical) + [C]#CCC(=O)N(C)CCCO | 126.2
C-C: [C]#CC + [CH2]C(=O)N(C)CCCO | 120.2
O-H: CC#CCC(=O)N(C)CCC[O] + [H] (hydrogen atom) | 109.1
C-H: CC#CCC(=O)N(C)C[CH]CO + [H] (hydrogen atom) | 100.9
C-H: CC#CCC(=O)N(C)[CH]CCO + [H] (hydrogen atom) | 99.1
C-O: [CH2]CCN(C)C(=O)CC#CC + [OH] (hydroxyl radical) | 98.8
C-H: CC#CCC(=O)N(C)CC[CH]O + [H] (hydrogen atom) | 95.3
C-N: CC#CCC(=O)[N]C + [CH2]CCO | 95.0
C-N: CC#CC[C]=O + C[N]CCCO | 93.7
C-H: [CH2]N(CCCO)C(=O)CC#CC + [H] (hydrogen atom) | 93.2
C-C: [CH2]CN(C)C(=O)CC#CC + [CH2]O | 92.1
C-H: [CH2]C#CCC(=O)N(C)CCCO + [H] (hydrogen atom) | 91.2
C-N: CC#CCC(=O)[N]CCCO + [CH3] (methyl radical) | 90.4
C-C: [CH2]N(C)C(=O)CC#CC + [CH2]CO | 88.1
C-H: CC#C[CH]C(=O)N(C)CCCO + [H] (hydrogen atom) | 86.8
C-C: [CH2]C#CC + CN([C]=O)CCCO | 74.7

## CC#CCC(=O)N(C)CCO

C-C: [CH3] (methyl radical) + [C]#CCC(=O)N(C)CCO | 126.1
C-C: [C]#CC + [CH2]C(=O)N(C)CCO | 120.1
O-H: CC#CCC(=O)N(C)CC[O] + [H] (hydrogen atom) | 105.8
C-O: [CH2]CN(C)C(=O)CC#CC + [OH] (hydroxyl radical) | 96.8
C-H: CC#CCC(=O)N(C)[CH]CO + [H] (hydrogen atom) | 94.6
C-H: [CH2]N(CCO)C(=O)CC#CC + [H] (hydrogen atom) | 93.2
C-H: CC#CCC(=O)N(C)C[CH]O + [H] (hydrogen atom) | 92.2
C-N: CC#CCC(=O)[N]C + [CH2]CO | 92.1
C-N: CC#CC[C]=O + C[N]CCO | 91.3
C-H: [CH2]C#CCC(=O)N(C)CCO + [H] (hydrogen atom) | 91.2
C-N: CC#CCC(=O)[N]CCO + [CH3] (methyl radical) | 89.0
C-H: CC#C[CH]C(=O)N(C)CCO + [H] (hydrogen atom) | 86.4
C-C: [CH2]N(C)C(=O)CC#CC + [CH2]O | 82.1
C-C: [CH2]C#CC + CN([C]=O)CCO | 74.5

## CC#CCC(=O)N(C)CO

C-C: [CH3] (methyl radical) + [C]#CCC(=O)N(C)CO | 126.2
C-C: [C]#CC + [CH2]C(=O)N(C)CO | 119.9
O-H: CC#CCC(=O)N(C)C[O] + [H] (hydrogen atom) | 107.2
C-H: [CH2]N(CO)C(=O)CC#CC + [H] (hydrogen atom) | 93.2
C-N: CC#CC[C]=O + C[N]CO | 93.0
C-O: [CH2]N(C)C(=O)CC#CC + [OH] (hydroxyl radical) | 92.7
C-H: CC#CCC(=O)N(C)[CH]O + [H] (hydrogen atom) | 92.5
C-N: CC#CCC(=O)[N]C + [CH2]O | 92.0
C-H: [CH2]C#CCC(=O)N(C)CO + [H] (hydrogen atom) | 91.2
C-N: CC#CCC(=O)[N]CO + [CH3] (methyl radical) | 90.3
C-H: CC#C[CH]C(=O)N(C)CO + [H] (hydrogen atom) | 86.0
C-C: [CH2]C#CC + CN([C]=O)CO | 74.5

## CC#CCC(=O)N(C)COc1ccccc1

C-C: [CH3] (methyl radical) + [C]#CCC(=O)N(C)COc1ccccc1 | 127.3
C-C: [C]#CC + [CH2]C(=O)N(C)COc1ccccc1 | 121.0
C-H: CC#CCC(=O)N(C)COc1[c]cccc1 + [H] (hydrogen atom) | 114.5
C-H: CC#CCC(=O)N(C)COc1cc[c]cc1 + [H] (hydrogen atom) | 113.5
C-H: CC#CCC(=O)N(C)COc1c[c]ccc1 + [H] (hydrogen atom) | 112.6
C-O: CC#CCC(=O)N(C)C[O] + [c]1ccccc1 (phenyl radical) | 103.3
C-H: CC#CCC(=O)N(C)[CH]Oc1ccccc1 + [H] (hydrogen atom) | 97.3
C-N: CC#CC[C]=O + C[N]COc1ccccc1 | 94.7
C-H: [CH2]N(COc1ccccc1)C(=O)CC#CC + [H] (hydrogen atom) | 94.6
C-N: CC#CCC(=O)[N]C + [CH2]Oc1ccccc1 | 92.6
C-N: CC#CCC(=O)[N]COc1ccccc1 + [CH3] (methyl radical) | 92.1
C-H: [CH2]C#CCC(=O)N(C)COc1ccccc1 + [H] (hydrogen atom) | 91.3
C-H: CC#C[CH]C(=O)N(C)COc1ccccc1 + [H] (hydrogen atom) | 87.3
C-C: [CH2]C#CC + CN([C]=O)COc1ccccc1 | 75.0
C-O: [CH2]N(C)C(=O)CC#CC + [O]c1ccccc1 (phenoxy radical) | 65.0

## CC#CCN(C)C(C)=O

C-C: [CH3] (methyl radical) + [C]#CCN(C)C(C)=O | 125.5
C-C: [C]#CC + [CH2]N(C)C(C)=O | 114.4
C-H: [CH2]C(=O)N(C)CC#CC + [H] (hydrogen atom) | 99.0
C-H: [CH2]N(CC#CC)C(C)=O + [H] (hydrogen atom) | 92.9
C-H: [CH2]C#CCN(C)C(C)=O + [H] (hydrogen atom) | 91.4
C-N: CC#CC[N]C + C[C]=O (acetyl radical) | 91.2
C-N: CC#CC[N]C(C)=O + [CH3] (methyl radical) | 89.9
C-C: CC#CCN(C)[C]=O + [CH3] (methyl radical) | 86.2
C-H: CC#C[CH]N(C)C(C)=O + [H] (hydrogen atom) | 81.1
C-N: [CH2]C#CC + C[N]C(C)=O | 76.6

## CC(=O)CC(=O)N(C)CBr

C-H: [CH2]C(=O)CC(=O)N(C)CBr + [H] (hydrogen atom) | 96.2
C-H: [CH2]N(CBr)C(=O)CC(C)=O + [H] (hydrogen atom) | 95.5
C-H: CC(=O)[CH]C(=O)N(C)CBr + [H] (hydrogen atom) | 94.6
C-N: CC(=O)C[C]=O + C[N]CBr | 94.2
C-N: CC(=O)CC(=O)[N]CBr + [CH3] (methyl radical) | 94.1
C-N: C[N]C(=O)CC(C)=O + [CH2]Br | 93.2
C-C: [CH3] (methyl radical) + CN(CBr)C(=O)C[C]=O | 86.7
C-C: [CH2]C(C)=O + CN([C]=O)CBr | 81.8
C-C: C[C]=O (acetyl radical) + [CH2]C(=O)N(C)CBr | 80.5
C-Br: [CH2]N(C)C(=O)CC(C)=O + [Br] (bromine atom) | 65.8

## CC(=O)CC(=O)N(C)CC#N

C-C: [CH2]N(C)C(=O)CC(C)=O + [C]#N | 110.1
C-H: [CH2]C(=O)CC(=O)N(C)CC#N + [H] (hydrogen atom) | 96.1
C-H: [CH2]N(CC#N)C(=O)CC(C)=O + [H] (hydrogen atom) | 94.5
C-H: CC(=O)[CH]C(=O)N(C)CC#N + [H] (hydrogen atom) | 94.3
C-N: CC(=O)C[C]=O + C[N]CC#N | 92.4
C-N: CC(=O)CC(=O)[N]CC#N + [CH3] (methyl radical) | 90.1
C-C: [CH3] (methyl radical) + CN(CC#N)C(=O)C[C]=O | 86.2
C-H: CC(=O)CC(=O)N(C)[CH]C#N + [H] (hydrogen atom) | 84.6
C-N: C[N]C(=O)CC(C)=O + [CH2]C#N | 81.0
C-C: [CH2]C(C)=O + CN([C]=O)CC#N | 80.9
C-C: C[C]=O (acetyl radical) + [CH2]C(=O)N(C)CC#N | 80.2

## CC(=O)CC(=O)N(C)CC(=O)O

O-H: CC(=O)CC(=O)N(C)CC([O])=O + [H] (hydrogen atom) | 111.3
C-O: CC(=O)CC(=O)N(C)C[C]=O + [OH] (hydroxyl radical) | 109.9
C-H: [CH2]C(=O)CC(=O)N(C)CC(=O)O + [H] (hydrogen atom) | 96.8
C-H: CC(=O)[CH]C(=O)N(C)CC(=O)O + [H] (hydrogen atom) | 94.6
C-H: [CH2]N(CC(=O)O)C(=O)CC(C)=O + [H] (hydrogen atom) | 93.9
C-N: CC(=O)C[C]=O + C[N]CC(=O)O | 93.1
C-N: CC(=O)CC(=O)[N]CC(=O)O + [CH3] (methyl radical) | 92.2
C-H: CC(=O)CC(=O)N(C)[CH]C(=O)O + [H] (hydrogen atom) | 88.5
C-N: C[N]C(=O)CC(C)=O + [CH2]C(=O)O | 87.7
C-C: [CH3] (methyl radical) + CN(CC(=O)O)C(=O)C[C]=O | 87.7
C-C: [CH2]N(C)C(=O)CC(C)=O + O=[C]O | 86.0
C-C: [CH2]C(C)=O + CN([C]=O)CC(=O)O | 82.1
C-C: C[C]=O (acetyl radical) + [CH2]C(=O)N(C)CC(=O)O | 81.0